Bond lengths and angles (computed, isolated molecules, atoms numbered as in the SMILES, hydrogens last)

**NC(=O)CC[C@@H](Br)CC(=O)O**

bond: length (Å)
N1-C2: 1.346
C2=O3: 1.226
C2-C4: 1.511
C4-C5: 1.524
C5-C6: 1.526
C6-Br7: 1.965
C6-C8: 1.524
C8-C9: 1.524
C9=O10: 1.202
C9-O11: 1.334
N1-H12: 1.004
N1-H13: 1.001
C4-H14: 1.093
C4-H15: 1.089
C5-H16: 1.092
C5-H17: 1.089
C6-H18: 1.087
C8-H19: 1.086
C8-H20: 1.087
O11-H21: 0.978

angle: value (degrees)
N1-C2-O3: 121.1
N1-C2-C4: 115.5
O3-C2-C4: 123.3
C2-C4-C5: 115.7
C4-C5-C6: 117.5
C5-C6-Br7: 110.3
C5-C6-C8: 116.7
Br7-C6-C8: 108.6
C6-C8-C9: 109.2
C8-C9-O10: 121.5
C8-C9-O11: 117.1
O10-C9-O11: 121.5

**NC(=O)CC[C@@H](Br)[N+](=O)[O-]**

bond: length (Å)
N1-C2: 1.356
C2=O3: 1.216
C2-C4: 1.519
C4-C5: 1.523
C5-C6: 1.513
C6-Br7: 1.922
C6-N8: 1.507
N8=O9: 1.222
N8-O10: 1.217
N1-H11: 1.004
N1-H12: 1.002
C4-H13: 1.091
C4-H14: 1.092
C5-H15: 1.088
C5-H16: 1.088
C6-H17: 1.082

angle: value (degrees)
N1-C2-O3: 122.6
N1-C2-C4: 115.1
O3-C2-C4: 122.3
C2-C4-C5: 112.2
C4-C5-C6: 112.1
C5-C6-Br7: 111.7
C5-C6-N8: 109.0
Br7-C6-N8: 108.7
C6-N8-O9: 116.0
C6-N8-O10: 118.0
O9-N8-O10: 125.8

**NC(=O)CC[C@@H](F)Br**

bond: length (Å)
N1-C2: 1.358
C2=O3: 1.217
C2-C4: 1.517
C4-C5: 1.518
C5-C6: 1.507
C6-F7: 1.363
C6-Br8: 1.953
N1-H9: 1.001
N1-H10: 1.003
C4-H11: 1.091
C4-H12: 1.091
C5-H13: 1.089
C5-H14: 1.091
C6-H15: 1.083

angle: value (degrees)
N1-C2-O3: 122.3
N1-C2-C4: 114.8
O3-C2-C4: 122.9
C2-C4-C5: 112.7
C4-C5-C6: 114.4
C5-C6-F7: 109.1
C5-C6-Br8: 111.5
F7-C6-Br8: 107.7

**N[C@@H](Br)CCCCO**

bond: length (Å)
N1-C2: 1.406
C2-Br3: 2.037
C2-C4: 1.512
C4-C5: 1.525
C5-C6: 1.522
C6-C7: 1.512
C7-O8: 1.422
N1-H9: 1.009
N1-H10: 1.010
C2-H11: 1.085
C4-H12: 1.094
C4-H13: 1.090
C5-H14: 1.088
C5-H15: 1.094
C6-H16: 1.092
C6-H17: 1.093
C7-H18: 1.095
C7-H19: 1.093
O8-H20: 0.958

angle: value (degrees)
N1-C2-Br3: 112.7
N1-C2-C4: 112.9
Br3-C2-C4: 107.0
C2-C4-C5: 112.3
C4-C5-C6: 111.4
C5-C6-C7: 112.9
C6-C7-O8: 107.9

**N[C@@H](Br)CCOC(F)(F)F**

bond: length (Å)
N1-C2: 1.407
C2-Br3: 2.029
C2-C4: 1.514
C4-C5: 1.507
C5-O6: 1.441
O6-C7: 1.337
C7-F8: 1.336
C7-F9: 1.320
C7-F10: 1.339
N1-H11: 1.009
N1-H12: 1.010
C2-H13: 1.084
C4-H14: 1.091
C4-H15: 1.091
C5-H16: 1.089
C5-H17: 1.088

angle: value (degrees)
N1-C2-Br3: 112.8
N1-C2-C4: 111.3
Br3-C2-C4: 108.1
C2-C4-C5: 114.7
C4-C5-O6: 106.6
C5-O6-C7: 115.0
O6-C7-F8: 112.7
O6-C7-F9: 108.4
O6-C7-F10: 112.4
F8-C7-F9: 108.4
F8-C7-F10: 106.5
F9-C7-F10: 108.2